Calculated bonds broken and formed (isolated molecules, 298.15 K, bond dissociation enthalpies in kcal/mol, machine-learned potential, ±0.5 kcal/mol)

CC(C)C(C)CCC=O + N (ammonia) -> CN (methylamine) + CC(C)CCCC=O; broken C-C in CC(C)C(C)CCC=O 86.7, N-H in N (ammonia) 107.2; formed C-N in CN (methylamine) 84.2, C-H in CC(C)CCCC=O 99.0; ΔH 193.9 - 183.2 = 10.7 kcal/mol

CC(C)C(C)CCCl + [H][H] (hydrogen) -> CCC(C)C(C)C + Cl (hydrogen chloride); broken C-Cl in CC(C)C(C)CCCl 85.2, H-H in [H][H] (hydrogen) 104.1; formed C-H in CCC(C)C(C)C 101.1, Cl-H in Cl (hydrogen chloride) 103.0; ΔH 189.3 - 204.1 = -14.8 kcal/mol

CC(C)CCC(C)Br + F (hydrogen fluoride) -> CF (fluoromethane) + CC(C)CCCBr; broken C-C in CC(C)CCC(C)Br 89.6, F-H in F (hydrogen fluoride) 136.3; formed C-F in CF (fluoromethane) 110.3, C-H in CC(C)CCCBr 98.5; ΔH 225.9 - 208.8 = 17.1 kcal/mol

CC(C)CCC(C)O + S (hydrogen sulfide) -> CS (methanethiol) + CC(C)CCCO; broken C-C in CC(C)CCC(C)O 87.0, S-H in S (hydrogen sulfide) 90.9; formed C-S in CS (methanethiol) 74.4, C-H in CC(C)CCCO 94.8; ΔH 177.9 - 169.2 = 8.7 kcal/mol